Bond dissociation enthalpies (computed, isolated molecules, 298.15 K, some bonds left out, from a machine-learned potential, ±1.9 kJ/mol)

CC#CCC(O)OC

{"bond": "C-C", "radicals_formed": "[C]#CC + [CH2]C(O)OC", "bond_dissociation_enthalpy_kj_per_mol": 527}
{"bond": "C-C", "radicals_formed": "[CH3] + [C]#CCC(O)OC", "bond_dissociation_enthalpy_kj_per_mol": 525}
{"bond": "O-H", "radicals_formed": "CC#CCC([O])OC + [H]", "bond_dissociation_enthalpy_kj_per_mol": 450}
{"bond": "C-O", "radicals_formed": "CC#CC[CH]OC + [OH]", "bond_dissociation_enthalpy_kj_per_mol": 421}
{"bond": "C-H", "radicals_formed": "[CH2]OC(O)CC#CC + [H]", "bond_dissociation_enthalpy_kj_per_mol": 412}
{"bond": "C-H", "radicals_formed": "CC#CC[C](O)OC + [H]", "bond_dissociation_enthalpy_kj_per_mol": 410}
{"bond": "C-H", "radicals_formed": "[CH2]C#CCC(O)OC + [H]", "bond_dissociation_enthalpy_kj_per_mol": 381}
{"bond": "C-H", "radicals_formed": "CC#C[CH]C(O)OC + [H]", "bond_dissociation_enthalpy_kj_per_mol": 381}
{"bond": "C-O", "radicals_formed": "CC#CC[CH]O + C[O]", "bond_dissociation_enthalpy_kj_per_mol": 380}
{"bond": "C-O", "radicals_formed": "CC#CCC([O])O + [CH3]", "bond_dissociation_enthalpy_kj_per_mol": 356}
{"bond": "C-C", "radicals_formed": "[CH2]C#CC + CO[CH]O", "bond_dissociation_enthalpy_kj_per_mol": 328}

CCC(C)(O)OC

{"bond": "O-H", "radicals_formed": "CCC(C)([O])OC + [H]", "bond_dissociation_enthalpy_kj_per_mol": 445}
{"bond": "C-H", "radicals_formed": "[CH2]C(O)(CC)OC + [H]", "bond_dissociation_enthalpy_kj_per_mol": 431}
{"bond": "C-H", "radicals_formed": "[CH2]CC(C)(O)OC + [H]", "bond_dissociation_enthalpy_kj_per_mol": 421}
{"bond": "C-O", "radicals_formed": "CC[C](C)OC + [OH]", "bond_dissociation_enthalpy_kj_per_mol": 420}
{"bond": "C-H", "radicals_formed": "C[CH]C(C)(O)OC + [H]", "bond_dissociation_enthalpy_kj_per_mol": 415}
{"bond": "C-H", "radicals_formed": "[CH2]OC(C)(O)CC + [H]", "bond_dissociation_enthalpy_kj_per_mol": 404}
{"bond": "C-C", "radicals_formed": "[CH3] + [CH2]C(C)(O)OC", "bond_dissociation_enthalpy_kj_per_mol": 381}
{"bond": "C-O", "radicals_formed": "CC[C](C)O + C[O]", "bond_dissociation_enthalpy_kj_per_mol": 377}
{"bond": "C-C", "radicals_formed": "CC[C](O)OC + [CH3]", "bond_dissociation_enthalpy_kj_per_mol": 370}
{"bond": "C-C", "radicals_formed": "[CH2]C + CO[C](C)O", "bond_dissociation_enthalpy_kj_per_mol": 364}
{"bond": "C-O", "radicals_formed": "CCC(C)([O])O + [CH3]", "bond_dissociation_enthalpy_kj_per_mol": 348}

CCCC(O)(Br)OC

{"bond": "C-H", "radicals_formed": "[CH2]CCC(O)(Br)OC + [H]", "bond_dissociation_enthalpy_kj_per_mol": 425}
{"bond": "C-H", "radicals_formed": "C[CH]CC(O)(Br)OC + [H]", "bond_dissociation_enthalpy_kj_per_mol": 414}
{"bond": "C-O", "radicals_formed": "CCC[C](Br)OC + [OH]", "bond_dissociation_enthalpy_kj_per_mol": 413}
{"bond": "C-H", "radicals_formed": "[CH2]OC(O)(Br)CCC + [H]", "bond_dissociation_enthalpy_kj_per_mol": 411}
{"bond": "C-O", "radicals_formed": "CCC[C](O)Br + C[O]", "bond_dissociation_enthalpy_kj_per_mol": 377}
{"bond": "C-C", "radicals_formed": "[CH3] + [CH2]CC(O)(Br)OC", "bond_dissociation_enthalpy_kj_per_mol": 376}
{"bond": "C-C", "radicals_formed": "[CH2]CC + CO[C](O)Br", "bond_dissociation_enthalpy_kj_per_mol": 367}
{"bond": "C-Br", "radicals_formed": "CCC[C](O)OC + [Br]", "bond_dissociation_enthalpy_kj_per_mol": 296}

CCCC(O)(CN)OC

{"bond": "C-O", "radicals_formed": "CCC[C](CN)OC + [OH]", "bond_dissociation_enthalpy_kj_per_mol": 433}
{"bond": "N-H", "radicals_formed": "CCCC(O)(C[NH])OC + [H]", "bond_dissociation_enthalpy_kj_per_mol": 430}
{"bond": "C-H", "radicals_formed": "[CH2]CCC(O)(CN)OC + [H]", "bond_dissociation_enthalpy_kj_per_mol": 424}
{"bond": "C-H", "radicals_formed": "CC[CH]C(O)(CN)OC + [H]", "bond_dissociation_enthalpy_kj_per_mol": 415}
{"bond": "C-H", "radicals_formed": "C[CH]CC(O)(CN)OC + [H]", "bond_dissociation_enthalpy_kj_per_mol": 411}
{"bond": "C-H", "radicals_formed": "[CH2]OC(O)(CN)CCC + [H]", "bond_dissociation_enthalpy_kj_per_mol": 401}
{"bond": "C-H", "radicals_formed": "CCCC(O)([CH]N)OC + [H]", "bond_dissociation_enthalpy_kj_per_mol": 397}
{"bond": "C-N", "radicals_formed": "[CH2]C(O)(CCC)OC + [NH2]", "bond_dissociation_enthalpy_kj_per_mol": 376}
{"bond": "C-O", "radicals_formed": "CCC[C](O)CN + C[O]", "bond_dissociation_enthalpy_kj_per_mol": 373}
{"bond": "C-C", "radicals_formed": "[CH2]C + [CH2]C(O)(CN)OC", "bond_dissociation_enthalpy_kj_per_mol": 372}
{"bond": "C-C", "radicals_formed": "[CH3] + [CH2]CC(O)(CN)OC", "bond_dissociation_enthalpy_kj_per_mol": 369}
{"bond": "C-C", "radicals_formed": "[CH2]CC + CO[C](O)CN", "bond_dissociation_enthalpy_kj_per_mol": 366}
{"bond": "C-O", "radicals_formed": "CCCC([O])(O)CN + [CH3]", "bond_dissociation_enthalpy_kj_per_mol": 355}
{"bond": "C-C", "radicals_formed": "CCC[C](O)OC + [CH2]N", "bond_dissociation_enthalpy_kj_per_mol": 350}